Computed geometry (isolated molecules, Å, at the energy minimum)

**CN(CC(N)=O)C(=O)C[N+](=O)[O-], C5H9N3O4**

21
C5H9N3O4
C 1.155 0.767 1.013
N -0.177 0.239 0.766
C -1.232 1.231 0.592
C -1.186 1.829 -0.811
N -1.713 1.033 -1.770
O -0.697 2.923 -1.021
C -0.438 -1.022 0.359
O -1.529 -1.376 -0.071
C 0.670 -2.051 0.492
N 1.745 -1.838 -0.530
O 2.803 -2.408 -0.332
O 1.481 -1.133 -1.490
H 1.109 1.457 1.853
H 1.850 -0.027 1.266
H 1.527 1.301 0.138
H -1.064 2.036 1.301
H -2.188 0.750 0.781
H -1.572 1.302 -2.727
H -1.948 0.080 -1.546
H 1.162 -2.067 1.459
H 0.244 -3.026 0.276

Rotational constants (GHz): 1.615, 0.606, 0.585

**CN(CC1CC1)C(=O)CBr, C7H12BrNO**

22
C7H12BrNO
C -1.559 1.158 -0.515
N -0.849 -0.105 -0.525
C 0.467 -0.093 -1.157
C 1.483 0.691 -0.372
C 2.907 0.210 -0.360
C 2.054 0.068 0.871
C -1.181 -1.181 0.233
O -0.486 -2.184 0.314
C -2.496 -1.142 0.983
Br -2.345 -0.010 2.558
H -1.143 1.849 0.219
H -1.480 1.605 -1.505
H -2.611 1.019 -0.291
H 0.349 0.325 -2.159
H 0.787 -1.127 -1.247
H 1.343 1.763 -0.354
H 3.691 0.951 -0.356
H 3.131 -0.687 -0.918
H 2.266 0.715 1.708
H 1.701 -0.920 1.124
H -2.698 -2.141 1.345
H -3.330 -0.763 0.404

Rotational constants (GHz): 1.601, 0.500, 0.478

**CN(CC1CC1)C(=O)CC(=O)O, C8H13NO3**

25
C8H13NO3
C 0.516 -0.260 2.003
N -0.004 0.396 0.816
C 0.917 1.271 0.094
C 2.016 0.512 -0.594
C 2.563 1.062 -1.880
C 1.705 -0.172 -1.895
C -1.182 0.073 0.249
O -1.542 0.568 -0.825
C -2.060 -0.910 0.999
C -3.362 -1.366 0.338
O -4.036 -2.198 0.885
O -3.698 -0.812 -0.816
H 1.032 -1.190 1.758
H 1.226 0.413 2.479
H -0.275 -0.473 2.715
H 0.331 1.820 -0.638
H 1.328 1.982 0.813
H 2.728 0.020 0.056
H 3.619 0.950 -2.070
H 2.127 1.978 -2.252
H 0.696 -0.075 -2.268
H 2.185 -1.116 -2.099
H -2.345 -0.480 1.960
H -1.502 -1.817 1.230
H -2.982 -0.175 -1.058

Rotational constants (GHz): 1.887, 0.474, 0.418

**CN(CC1CC1)C(=O)CCc1ccccc1, C14H19NO**

35
C14H19NO
C -2.766 1.228 0.392
N -1.419 1.540 -0.056
C -0.431 1.780 0.986
C 0.152 0.522 1.571
C 0.689 0.557 2.972
C -0.578 -0.196 2.669
C -1.132 1.317 -1.368
O -1.994 0.952 -2.159
C 0.282 1.538 -1.879
C 0.753 0.307 -2.663
C 0.951 -0.871 -1.749
C -0.122 -1.696 -1.406
C 0.041 -2.723 -0.482
C 1.281 -2.943 0.110
C 2.361 -2.137 -0.237
C 2.193 -1.110 -1.159
H -3.449 1.346 -0.442
H -3.038 1.911 1.195
H -2.835 0.203 0.759
H 0.357 2.422 0.600
H -0.930 2.345 1.777
H 0.684 -0.106 0.868
H 1.582 -0.011 3.186
H 0.597 1.484 3.520
H -0.542 -1.274 2.672
H -1.505 0.234 3.022
H 0.998 1.760 -1.092
H 0.235 2.400 -2.547
H 0.009 0.080 -3.425
H 1.692 0.546 -3.163
H -1.089 -1.518 -1.857
H -0.800 -3.351 -0.224
H 1.408 -3.743 0.826
H 3.331 -2.308 0.209
H 3.035 -0.482 -1.424

Rotational constants (GHz): 0.629, 0.518, 0.369

**CN(CC1CC1)C(=O)CCl, C7H12ClNO**

22
C7H12ClNO
C 1.037 1.711 0.132
N -0.085 0.864 0.483
C 0.244 -0.393 1.146
C 0.941 -1.364 0.235
C 0.684 -2.833 0.420
C 0.116 -2.113 -0.772
C -1.348 1.029 0.016
O -2.252 0.235 0.232
C -1.651 2.282 -0.788
Cl -0.896 2.202 -2.405
H 1.718 1.748 0.981
H 0.714 2.723 -0.088
H 1.575 1.329 -0.736
H -0.691 -0.822 1.497
H 0.867 -0.159 2.012
H 1.944 -1.091 -0.069
H -0.002 -3.121 1.203
H 1.505 -3.514 0.261
H 0.554 -2.311 -1.738
H -0.945 -1.910 -0.777
H -1.306 3.193 -0.310
H -2.723 2.314 -0.934

Rotational constants (GHz): 1.841, 0.655, 0.650

**CN(CC1CC1)C(=O)C[SiH3], C7H15NOSi**

25
C7H15NOSi
C -0.537 0.258 -2.053
N -0.680 0.185 -0.615
C -1.227 -1.058 -0.088
C -0.271 -2.214 -0.199
C 0.852 -2.308 0.794
C -0.299 -3.274 0.865
C -0.152 1.087 0.252
O -0.185 0.916 1.468
C 0.479 2.348 -0.298
Si 1.016 3.417 1.154
H -1.484 -0.012 -2.522
H -0.274 1.262 -2.365
H 0.231 -0.430 -2.412
H -1.471 -0.883 0.957
H -2.151 -1.273 -0.630
H -0.059 -2.558 -1.203
H 0.902 -1.532 1.543
H 1.802 -2.686 0.450
H -1.007 -3.149 1.672
H -0.125 -4.296 0.565
H -0.221 2.894 -0.934
H 1.340 2.105 -0.924
H 1.615 4.646 0.582
H 2.044 2.743 1.962
H -0.137 3.811 1.978

Rotational constants (GHz): 2.128, 0.590, 0.509